**Computed electron affinities of radicals (gas phase, 298.15 K, ±2 kJ/mol)**

| radical | anion | electron affinity (kJ/mol) |
| --- | --- | --- |
| CC#CCC(C[O])c1ccc(F)cc1 | CC#CCC(C[O-])c1ccc(F)cc1 | 230 |